## Vibrations of CS[C@@H]1C[C@H](C(C)=O)CO1, C7H12O2S (calculated, isolated molecules, harmonic)

Harmonic vibrations (cm^-1): 15, 30, 84, 111, 146, 173, 191, 209, 291, 299, 395, 428, 528, 597, 609, 697, 745, 753, 820, 936, 944, 952, 971, 976, 979, 1005, 1037, 1093, 1102, 1121, 1189, 1218, 1251, 1278, 1305, 1312, 1341, 1356, 1362, 1392, 1405, 1472, 1475, 1487, 1494, 1506, 1515, 1776, 3010, 3041, 3047, 3056, 3081, 3098, 3110, 3128, 3135, 3138, 3153, 3164
Zero-point energy: 115.1 kcal/mol
Entropy at 298.15 K (vibrations below 60 cm^-1 counted as 60): 440.7 J/(mol K)
Rotational constants (GHz): 2.353, 0.658, 0.604